**Conformers of C=C[C@H](OC(=O)CC1CCC1)P(C)C, calculated (gas phase, atoms numbered as in the SMILES, hydrogens last, ±0.1 kcal/mol)**

conformer	shape	ΔE (kcal/mol)
1	C1-C2-C3-O4 4°; C2-C3-O4-C5 132°; C3-O4-C5-O6 -1°; O4-C5-C7-C8 174°; C5-C7-C8-C9 -71°	0.00
2	C1-C2-C3-O4 4°; C2-C3-O4-C5 125°; C3-O4-C5-O6 1°; O4-C5-C7-C8 55°; C5-C7-C8-C9 62°	0.04
3	C1-C2-C3-O4 -132°; C2-C3-O4-C5 134°; C3-O4-C5-O6 -1°; O4-C5-C7-C8 -77°; C5-C7-C8-C9 72°	1.31
4	C1-C2-C3-O4 -133°; C2-C3-O4-C5 132°; C3-O4-C5-O6 1°; O4-C5-C7-C8 180°; C5-C7-C8-C9 -71°	1.52
5	C1-C2-C3-O4 8°; C2-C3-O4-C5 140°; C3-O4-C5-O6 -3°; O4-C5-C7-C8 169°; C5-C7-C8-C9 -69°	2.09